Conformers of COc1ccc(-c2cc(C(C)(C)C)no2)cc1 (computed, isolated molecules, atoms numbered as in the SMILES, hydrogens last, from a machine-learned potential, ±0.4 kJ/mol):

conformer: shape | relative energy (kJ/mol)
1: C1-O2-C3-C4 0°; C5-C6-C7-C8 180°; C8-C9-C10-C11 180° | 0.00
2: C1-O2-C3-C4 0°; C5-C6-C7-C8 0°; C8-C9-C10-C11 -180° | 0.76
3: C1-O2-C3-C4 0°; C5-C6-C7-C8 -15°; C8-C9-C10-C11 176° | 1.17